Bond lengths and angles, calculated (gas phase, atoms numbered as in the SMILES, hydrogens last)

COC(CC(C)=O)(OC)c1ccc(C)cc1:

bond: length (Å)
C1-O2: 1.422
O2-C3: 1.397
C3-C4: 1.539
C4-C5: 1.517
C5-C6: 1.505
C5=O7: 1.212
C3-O8: 1.412
O8-C9: 1.421
C3-C10: 1.518
C10:C11: 1.391
C11:C12: 1.392
C12:C13: 1.393
C13-C14: 1.502
C13:C15: 1.396
C15:C16: 1.388
C16:C10: 1.394

angle: value (degrees)
C1-O2-C3: 115.5
O2-C3-C4: 113.2
O2-C3-O8: 111.6
O2-C3-C10: 106.6
C4-C3-O8: 103.5
C4-C3-C10: 110.4
O8-C3-C10: 111.6
C3-C4-C5: 112.6
C4-C5-C6: 117.4
C4-C5-O7: 120.6
C6-C5-O7: 121.9
C3-O8-C9: 114.0
C3-C10-C11: 121.8
C3-C10-C16: 119.1

COC(=O)/C=C/C(=O)OCCCO:

bond: length (Å)
C1-O2: 1.433
O2-C3: 1.339
C3=O4: 1.205
C3-C5: 1.483
C5=C6: 1.333
C6-C7: 1.481
C7=O8: 1.211
C7-O9: 1.333
O9-C10: 1.446
C10-C11: 1.513
C11-C12: 1.522
C12-O13: 1.412

angle: value (degrees)
C1-O2-C3: 114.4
O2-C3-O4: 124.2
O2-C3-C5: 110.6
O4-C3-C5: 125.2
C3-C5-C6: 120.2
C5-C6-C7: 120.3
C6-C7-O8: 124.4
C6-C7-O9: 110.6
O8-C7-O9: 125.0
C7-O9-C10: 117.2
O9-C10-C11: 111.3
C10-C11-C12: 114.1
C11-C12-O13: 112.5